Binding of pairs of molecules (calculated, gas phase, best geometry found, against the relaxed molecules far apart, ±0.4 kJ/mol)

pair                                       interaction energy (kJ/mol)
C=CC=O (acrolein) with CBr (bromomethane)  -16

13
C=CC=O and CBr, interaction energy -16 kJ/mol
C -2.3481 -1.0517 0.9237
C -1.2616 -0.5069 0.3693
C -1.3120 -0.0278 -1.0167
O -0.3790 0.4890 -1.5933
H -3.2677 -1.1445 0.3592
H -2.3511 -1.4121 1.9414
H -0.3250 -0.3952 0.9005
H -2.2815 -0.1669 -1.5275
C 2.7259 0.9208 -0.2494
Br 2.5001 0.1494 1.5174
H 1.7681 0.8683 -0.7526
H 3.4788 0.3342 -0.7598
H 3.0532 1.9433 -0.1122